## Binding of pairs of molecules (computed, isolated molecules, best geometry found, against the relaxed molecules far apart, ±0.4 kJ/mol)

| pair | binding energy (kJ/mol) | closest contact |
| --- | --- | --- |
| C#CCCOC with CBr (bromomethane) | 14 | O···H 2.31 Å |
| BrCC[C@@H]1CO1 with FC(F)F (fluoroform) | 15 | O···H 2.36 Å |
| C=C(C)CO[SiH3] with C1CO1 (ethylene oxide) | 17 | H···O 2.40 Å |
| C=CC(=C)CN with CS (methanethiol) | 18 | N···H 2.55 Å |
| CS/C=C/CCl with CCO (ethanol) | 19 | H···H 2.41 Å |
| CNC (dimethylamine) with c1ccc2ccccc2c1 (naphthalene) | 20 | H···C 2.59 Å |
| C=O (formaldehyde) with CC#N (acetonitrile) | 20 | O···H 2.51 Å |
| O/N=C/C[SiH3] with c1cnc[nH]1 | 28 | N···H 2.01 Å |
| N/C=C/CS with Nc1ccccc1 (aniline) | 30 | S···H 2.66 Å |
| CC[C@@H](O)S with CC(C)=O (acetone) | 33 | H···O 1.87 Å |
| CSNC(N)=S with CSC (dimethyl sulfide) | 35 | H···S 2.34 Å |
| NC(=O)NCO with Oc1ccccc1 (phenol) | 44 | O···H 1.80 Å |